Computed bond dissociation enthalpy by substituent (gas phase, 298.15 K, machine-learned potential, ±1.9 kJ/mol):

substituent: molecule; product; bond dissociation enthalpy (kJ/mol)
ethynyl: C#CCC(O)CC#N; C#C[CH2] + N#CC[CH]O; 325.9
cyano: N#CCC(O)CC#N; [CH2]C#N + N#CC[CH]O; 337.5
methylthio: CSCC(O)CC#N; [CH2]SC + N#CC[CH]O; 343.9
acetyl: CC(=O)CC(O)CC#N; [CH2]C(C)=O + N#CC[CH]O; 357.0
acetamido: CC(=O)NCC(O)CC#N; [CH2]NC(C)=O + N#CC[CH]O; 359.9
methoxycarbonyl: COC(=O)CC(O)CC#N; [CH2]C(=O)OC + N#CC[CH]O; 361.2
hydroxy: N#CCC(O)CO; N#CC[CH]O + [CH2]O; 362.8
ethyl: CCCC(O)CC#N; [CH2]CC + N#CC[CH]O; 369.9
acetoxy: CC(=O)OCC(O)CC#N; [CH2]OC(C)=O + N#CC[CH]O; 371.2
hydroxymethyl: N#CCC(O)CCO; N#CC[CH]O + [CH2]CO; 380.2
aminomethyl: N#CCC(O)CCN; N#CC[CH]O + [CH2]CN; 383.8
sulfooxy: N#CCC(O)COS(=O)(=O)O; N#CC[CH]O + [CH2]OS(=O)(=O)O; 391.8

methylthio: CSC(C)CCCO; C[CH]SC + [CH2]CCO; 345.2
peroxycarboxy: CC(CCCO)C(=O)OO; C[CH]C(=O)OO + [CH2]CCO; 346.0
carboxy: CC(CCCO)C(=O)O; C[CH]C(=O)O + [CH2]CCO; 346.0
dimethylamino: CC(CCCO)N(C)C; C[CH]N(C)C + [CH2]CCO; 348.5
mercapto: CC(S)CCCO; C[CH]S + [CH2]CCO; 348.7
tert-butyl: CC(CCCO)C(C)(C)C; C[CH]C(C)(C)C + [CH2]CCO; 356.2
isopropyl: CC(C)C(C)CCCO; C[CH]C(C)C + [CH2]CCO; 358.8
cyclopropyl: CC(CCCO)C1CC1; C[CH]C1CC1 + [CH2]CCO; 359.2
ethyl: CCC(C)CCCO; C[CH]CC + [CH2]CCO; 362.8
benzyl: CC(CCCO)Cc1ccccc1; C[CH]Cc1ccccc1 + [CH2]CCO; 368.7
fluoro: CC(F)CCCO; C[CH]F + [CH2]CCO; 383.8
phosphonooxy: CC(CCCO)OP(=O)(O)O; C[CH]OP(=O)(O)O + [CH2]CCO; 398.5

4-chlorophenyl: CC(=O)OC(C)c1ccc(Cl)cc1; CC([O])=O + C[CH]c1ccc(Cl)cc1; 323.6
4-pyridyl: CC(=O)OC(C)c1ccncc1; CC([O])=O + C[CH]c1ccncc1; 325.3
4-methoxyphenyl: COc1ccc(C(C)OC(C)=O)cc1; C[CH]c1ccc(OC)cc1 + CC([O])=O; 325.6
methoxycarbonyl: COC(=O)C(C)OC(C)=O; C[CH]C(=O)OC + CC([O])=O; 341.4
dimethylphosphino: CC(=O)OC(C)P(C)C; CC([O])=O + C[CH]P(C)C; 352.1
chloro: CC(=O)OC(C)Cl; CC([O])=O + C[CH]Cl; 365.7
amino: CC(=O)OC(C)N; CC([O])=O + C[CH]N; 371.0
methyl: CC(=O)OC(C)C; CC([O])=O + C[CH]C; 377.8
propargyl: C#CCC(C)OC(C)=O; C#CC[CH]C + CC([O])=O; 379.8
hydroxymethyl: CC(=O)OC(C)CO; CC([O])=O + C[CH]CO; 381.4
benzyl: CC(=O)OC(C)Cc1ccccc1; CC([O])=O + C[CH]Cc1ccccc1; 381.8
2-hydroxyethyl: CC(=O)OC(C)CCO; CC([O])=O + C[CH]CCO; 390.3